## Bond dissociation enthalpies, calculated (isolated molecules, 298.15 K, ±0.02 eV)

### CCOB(O)O

bond  radicals formed      bond dissociation enthalpy (eV)
C-C   [CH3] + [CH2]OB(O)O  3.848
C-O   [CH2]C + [O]B(O)O    4.200
B-O   CC[O] + O[B]O        5.896
B-O   CCO[B]O + [OH]       6.476
C-H   [CH2]COB(O)O + [H]   4.449
C-H   C[CH]OB(O)O + [H]    4.179
O-H   CCOB([O])O + [H]     5.197

### CN(C)C1CCC1

bond  radicals formed        bond dissociation enthalpy (eV)
C-N   [CH3] + C[N]C1CCC1     3.423
C-N   C[N]C + [CH]1CCC1      3.588
C-H   [CH2]N(C)C1CCC1 + [H]  4.024
C-H   CN(C)[C]1CCC1 + [H]    4.009
C-H   CN(C)C1[CH]CC1 + [H]   4.406
C-H   CN(C)C1C[CH]C1 + [H]   4.352

### O=[N+]([O-])c1ccc(N2CCN=N2)cc1

bond  radicals formed                          bond dissociation enthalpy (eV)
C-N   O=[N+]([O-])c1cc[c]cc1 + C1CN=N[N]1      4.133
C-H   O=[N+]([O-])c1[c]cc(N2CCN=N2)cc1 + [H]   5.010
C-H   O=[N+]([O-])c1c[c]c(N2CCN=N2)cc1 + [H]   4.927
C-H   O=[N+]([O-])c1ccc(N2[CH]CN=N2)cc1 + [H]  3.918
C-H   O=[N+]([O-])c1ccc(N2C[CH]N=N2)cc1 + [H]  3.495
C-N   O=[N+][O-] + [c]1ccc(N2CCN=N2)cc1        3.270

### CS(=O)(=O)c1cc2ccc(C(F)(F)F)cc2o1

bond  radicals formed                              bond dissociation enthalpy (eV)
C-S   [CH3] + O=[S](=O)c1cc2ccc(C(F)(F)F)cc2o1     3.204
C-S   C[S](=O)=O + FC(F)(F)c1ccc2c[c]oc2c1         3.684
C-C   CS(=O)(=O)c1cc2cc[c]cc2o1 + F[C](F)F         4.776
C-F   CS(=O)(=O)c1cc2ccc([C](F)F)cc2o1 + [F]       5.117
C-H   [CH2]S(=O)(=O)c1cc2ccc(C(F)(F)F)cc2o1 + [H]  4.525
C-H   CS(=O)(=O)c1[c]c2ccc(C(F)(F)F)cc2o1 + [H]    5.300
C-H   CS(=O)(=O)c1cc2[c]cc(C(F)(F)F)cc2o1 + [H]    4.968
C-H   CS(=O)(=O)c1cc2c[c]c(C(F)(F)F)cc2o1 + [H]    4.983
C-H   CS(=O)(=O)c1cc2ccc(C(F)(F)F)[c]c2o1 + [H]    5.081

### NC(=O)c1nc(Cl)cs1

bond  radicals formed             bond dissociation enthalpy (eV)
C-N   [NH2] + O=[C]c1nc(Cl)cs1    4.528
C-C   N[C]=O + Clc1cs[c]n1        4.499
C-Cl  NC(=O)c1n[c]cs1 + [Cl]      4.208
N-H   [NH]C(=O)c1nc(Cl)cs1 + [H]  5.062
C-H   NC(=O)c1nc(Cl)[c]s1 + [H]   5.212

### COCC(C)(O)O

bond  radicals formed        bond dissociation enthalpy (eV)
C-O   [CH3] + CC(O)(O)C[O]   3.640
C-O   C[O] + [CH2]C(C)(O)O   3.802
C-C   [CH2]OC + C[C](O)O     3.734
C-C   COC[C](O)O + [CH3]     3.871
C-O   COC[C](C)O + [OH]      4.299
C-H   [CH2]OCC(C)(O)O + [H]  4.208
C-H   CO[CH]C(C)(O)O + [H]   4.250
C-H   [CH2]C(O)(O)COC + [H]  4.495
O-H   COCC(C)([O])O + [H]    4.607

### COC(CCCO)=NCS(C)=O

bond  radicals formed                bond dissociation enthalpy (eV)
C-O   [CH3] + CS(=O)CN=C([O])CCCO    3.000
C-O   C[O] + CS(=O)CN=[C]CCCO        4.169
C-C   CO[C]=NCS(C)=O + [CH2]CCO      4.258
C-C   [CH2]C(=NCS(C)=O)OC + [CH2]CO  3.662
C-C   [CH2]CC(=NCS(C)=O)OC + [CH2]O  3.829
C-O   [CH2]CCC(=NCS(C)=O)OC + [OH]   4.210
C-N   COC(=[N])CCCO + [CH2]S(C)=O    3.576
C-S   [CH2]N=C(CCCO)OC + C[S]=O      1.952
C-S   COC(CCCO)=NC[S]=O + [CH3]      2.387
C-H   [CH2]OC(CCCO)=NCS(C)=O + [H]   4.262
C-H   COC([CH]CCO)=NCS(C)=O + [H]    4.019
C-H   COC(C[CH]CO)=NCS(C)=O + [H]    4.234
C-H   COC(CC[CH]O)=NCS(C)=O + [H]    3.956
O-H   COC(CCC[O])=NCS(C)=O + [H]     4.537
C-H   COC(CCCO)=N[CH]S(C)=O + [H]    3.925
C-H   [CH2]S(=O)CN=C(CCCO)OC + [H]   4.287

### COC(=O)c1cc2cccc(C#N)c2[nH]1

bond  radicals formed                         bond dissociation enthalpy (eV)
C-O   [CH3] + N#Cc1cccc2cc(C([O])=O)[nH]c12   3.928
C-O   C[O] + N#Cc1cccc2cc([C]=O)[nH]c12       4.415
C-C   CO[C]=O + N#Cc1cccc2c[c][nH]c12         5.029
C-C   COC(=O)c1cc2ccc[c]c2[nH]1 + [C]#N       5.884
C-H   [CH2]OC(=O)c1cc2cccc(C#N)c2[nH]1 + [H]  4.316
C-H   COC(=O)c1[c]c2cccc(C#N)c2[nH]1 + [H]    5.250
C-H   COC(=O)c1cc2[c]ccc(C#N)c2[nH]1 + [H]    4.927
C-H   COC(=O)c1cc2c[c]cc(C#N)c2[nH]1 + [H]    4.935
C-H   COC(=O)c1cc2cc[c]c(C#N)c2[nH]1 + [H]    4.977
N-H   COC(=O)C1=Cc2cccc(C#N)c2[N]1 + [H]      4.335